## Bonds broken and formed, computed (gas phase, 298.15 K, bond dissociation enthalpies in kJ/mol, ±2 kJ/mol)

N#Cc1cc(C(F)(F)F)on1 + CCl → CC#N + FC(F)(F)c1cc(Cl)no1
Broken: C-C in N#Cc1cc(C(F)(F)F)on1 551, C-Cl in CCl 350
Formed: C-C in CC#N 512, C-Cl in FC(F)(F)c1cc(Cl)no1 409
ΔH = 901 - 921 = -20 kJ/mol